Enthalpies of isomers (computed, isolated molecules, 298.15 K):

C15H25NO (±0.3 kcal/mol):

isomer	enthalpy above the lowest of these (kcal/mol)
O=C(CC1CCCC1)[C@@]12CCCC[C@@H]1CNC2	0.0
O=C(CC1CCCC1)[C@@]12CCCC[C@H]1CNC2	2.0

C11H12N4O5S2 (±0.9 kcal/mol):

isomer	enthalpy above the lowest of these (kcal/mol)
C#Cc1nsc(N(CC)C(=O)[C@@H]2[C@@H](C(=O)O)[C@H]2S(N)(=O)=O)n1	0.0
O=S(=O)(Nc1conc1S(=O)(=O)NC1CC1)c1ccccn1	44.1
COC(=O)ON(Cc1cccc(S(N)(=O)=O)c1)c1ncsn1	0.3

C8H10O2 (±0.2 kcal/mol):

isomer	enthalpy above the lowest of these (kcal/mol)
C=C(C)/C=C/C=C\C(=O)O	1.1
C=C(C)/C=C\C=C\C(=O)O	4.1
C=C(C)/C=C/C=C/C(=O)O	0.0
C=C(C)/C=C\C=C/C(=O)O	6.1

C13H22ClN2O2PS (±0.3 kcal/mol):

isomer	enthalpy above the lowest of these (kcal/mol)
COC(=O)[C@@H]1[C@@H](Cl)C[C@@](SC)([P@@](C)CCN)C[C@@H]1C#N	1.0
COC(=O)[C@@H]1[C@@H](Cl)C[C@](SC)([P@@](C)CCN)C[C@@H]1C#N	2.2
COC(=O)[C@@H]1[C@H](C#N)C[C@](SC)([P@](C)CCN)C[C@@H]1Cl	0.0
COC(=O)[C@@H]1[C@H](C#N)C[C@@](SC)([P@@](C)CCN)C[C@@H]1Cl	2.1

C5H9N3 (±0.4 kcal/mol):

isomer	enthalpy above the lowest of these (kcal/mol)
CCc1cnnn1C	20.4
NCCc1c[nH]cn1	0.0

C8H13F3 (±0.2 kcal/mol):

isomer	enthalpy above the lowest of these (kcal/mol)
CC[C@@H]1CCC[C@@H]1C(F)(F)F	2.3
CC[C@@H]1CCC[C@H]1C(F)(F)F	0.0

C10H20N4 (±0.2 kcal/mol):

isomer	enthalpy above the lowest of these (kcal/mol)
C1CN[C@@H]2N[C@@H]3NCCC[C@@H]3[C@@H]2NC1	1.2
C1CN[C@@H]2N[C@@H]3NCCC[C@H]3[C@@H]2NC1	0.0
C1CN[C@@H]2N[C@H]3NCCC[C@@H]3[C@@H]2NC1	2.4
C1CN[C@@H]2N[C@H]3NCCC[C@@H]3[C@H]2NC1	5.0

C12H9F3O2 (±0.3 kcal/mol):

isomer	enthalpy above the lowest of these (kcal/mol)
O=C(O)/C=C/C=C\c1ccc(C(F)(F)F)cc1	2.5
O=C(O)/C=C\C=C/c1ccc(C(F)(F)F)cc1	4.1
O=C(O)/C=C/C=C/c1ccc(C(F)(F)F)cc1	0.0
O=C(O)/C=C\C=C\c1ccc(C(F)(F)F)cc1	0.8